Distorted molecules, calculated positions (Å) and forces (meV/Å, ±9). Atoms in the order of the SMILES, hydrogens last

# N#CCCc1cccs1

Energy above the relaxed shape: 257 meV

atom	x (Å)	y (Å)	z (Å)	Fx (meV/Å)	Fy (meV/Å)	Fz (meV/Å)
N1	2.780	-0.602	1.419	-275	-25	66
C2	1.810	-1.178	1.157	783	-38	-220
C3	0.661	-1.933	0.702	-2661	1190	2013
C4	0.037	-1.343	-0.589	16	-1129	981
C5	-0.430	0.049	-0.454	-348	-199	-144
C6	0.246	1.203	-0.647	1511	154	-292
C7	-0.532	2.351	-0.401	1161	1580	-166
C8	-1.792	2.081	-0.027	-810	-619	77
S9	-2.036	0.384	-0.009	-877	-82	377
H10	0.853	-2.985	0.660	397	-527	-348
H11	-0.143	-1.829	1.548	1327	-175	-1372
H12	0.782	-1.443	-1.327	882	218	-1144
H13	-0.755	-2.025	-0.883	-261	92	7
H14	1.306	1.218	-0.930	-569	69	130
H15	-0.137	3.371	-0.477	-214	-537	-9
H16	-2.593	2.759	0.200	-62	29	45

# CC(C)ON=O

Energy above the relaxed shape: 1918 meV

atom	x (Å)	y (Å)	z (Å)	Fx (meV/Å)	Fy (meV/Å)	Fz (meV/Å)
C1	-1.340	-0.218	1.105	8392	-4470	-1346
C2	-0.284	-0.032	-0.106	1071	-2820	-1811
C3	1.070	-0.957	0.038	-1449	2273	226
O4	0.076	1.349	-0.219	368	544	154
N5	0.324	1.660	-1.584	1127	2352	-547
O6	0.813	2.765	-1.750	-1456	-2982	1060
H7	-0.630	0.015	1.845	-214	837	1833
H8	-1.951	0.403	0.774	-6361	5126	-1361
H9	-1.504	-1.268	1.133	-941	-563	26
H10	-0.651	-0.306	-1.159	-175	234	1654
H11	1.631	-0.540	0.931	-359	-1131	-1150
H12	0.836	-2.005	-0.023	-538	-535	1292
H13	1.615	-0.945	-0.899	537	1134	-29